Calculated positions (Å) and forces (meV/Å, ±9), distorted molecules. Atoms in the order of the SMILES, hydrogens last

CS(=O)(=O)C(O)(O)CO:

Energy above the relaxed shape: 225 meV

atom  x (Å)   y (Å)   z (Å)   Fx (meV/Å)  Fy (meV/Å)  Fz (meV/Å)
C1    -0.268  -0.329  2.284   25          1           29
S2    0.640   0.351   0.939   -127        103         -10
O3    1.776   -0.494  0.661   82          -68         -115
O4    0.845   1.750   1.158   11          -25         9
C5    -0.477  0.117   -0.495  -15         -46         22
O6    -0.888  -1.207  -0.540  17          -9          33
O7    -1.562  0.946   -0.269  13          18          28
C8    0.314   0.481   -1.754  -906        552         -386
O9    1.102   -0.573  -2.192  3255        -734        2736
H10   -1.169  0.263   2.418   5           3           -1
H11   -0.496  -1.366  2.065   -3          -9          4
H12   0.386   -0.243  3.150   -15         -4          -9
H13   -0.262  -1.658  -1.126  -20         13          -28
H14   -2.300  0.580   -0.767  9           -9          -15
H15   0.846   1.421   -1.597  93          -56         2
H16   -0.406  0.614   -2.561  -267        327         139
H17   1.849   -0.645  -1.441  -2159       -56         -2439

O=N[C@@H](CCF)Cc1ccccc1:

Energy above the relaxed shape: 312 meV

atom  x (Å)   y (Å)   z (Å)   Fx (meV/Å)  Fy (meV/Å)  Fz (meV/Å)
O1    -0.677  -2.999  0.407   -95         375         160
N2    -1.335  -2.259  -0.280  -137        -14         -263
C3    -1.645  -0.885  0.291   -736        -1196       -115
C4    -1.029  -0.668  1.630   800         776         547
C5    -1.474  0.636   2.265   868         -26         293
F6    -2.836  0.644   2.378   -926        -3          163
C7    -1.295  0.100   -0.809  369         -443        -783
C8    0.199   0.311   -0.982  48          -480        -368
C9    0.812   1.499   -0.540  490         -2749       -1279
C10   2.175   1.620   -0.707  833         1806        627
C11   2.949   0.615   -1.271  1168        1619        584
C12   2.343   -0.525  -1.687  1497        -2308       -1746
C13   0.995   -0.700  -1.599  -1583       1125        1033
H14   -2.756  -0.947  0.373   614         145         -74
H15   -1.239  -1.479  2.308   -286        -343        115
H16   0.066   -0.651  1.544   -145        66          -68
H17   -1.046  0.777   3.275   -155        -199        -439
H18   -1.205  1.502   1.667   141         51          -126
H19   -1.741  -0.277  -1.749  261         101         405
H20   -1.789  1.026   -0.605  -230        709         174
H21   0.220   2.235   -0.127  -964        1578        837
H22   2.639   2.583   -0.380  -230        -1019       -346
H23   4.031   0.787   -1.378  -661        -269        19
H24   2.955   -1.320  -2.204  -718        938         750
H25   0.539   -1.598  -1.966  -219        -239        -100